**Bond strengths, calculated (isolated molecules, 298.15 K, some bonds left out, from a machine-learned potential, ±0.5 kcal/mol)**

CN(C)C=N:

bond,radicals formed,bond dissociation enthalpy (kcal/mol)
C-N,[CH3] (methyl radical) + C[N]C=N,80.2
C-N,C[N]C + [CH]=N,91.5
C-H,[CH2]N(C)C=N + [H] (hydrogen atom),91.6
N-H,CN(C)C=[N] + [H] (hydrogen atom),96.7
C-H,CN(C)[C]=N + [H] (hydrogen atom),98.1

CN(C)CC=CC#N:

bond,radicals formed,bond dissociation enthalpy (kcal/mol)
C-N,C[N]C + [CH2]C=CC#N,62.8
C-H,CN(C)[CH]C=CC#N + [H] (hydrogen atom),72.9
C-N,[CH3] (methyl radical) + C[N]CC=CC#N,78.6
C-H,[CH2]N(C)CC=CC#N + [H] (hydrogen atom),93.2
C-C,[CH2]N(C)C + [CH]=CC#N,96.5
C-H,CN(C)CC=[C]C#N + [H] (hydrogen atom),107.0
C-H,CN(C)C[C]=CC#N + [H] (hydrogen atom),110.6
C-C,[CH]=CCN(C)C + [C]#N,133.1

O=C(O)c1ccncc1:

bond,radicals formed,bond dissociation enthalpy (kcal/mol)
C-C,O=[C]O + [c]1ccncc1,104.5
C-H,O=C(O)c1c[c]ncc1 + [H] (hydrogen atom),107.8
C-O,O=[C]c1ccncc1 + [OH] (hydroxyl radical),110.3
O-H,[O]C(=O)c1ccncc1 + [H] (hydrogen atom),110.4
C-H,O=C(O)c1[c]cncc1 + [H] (hydrogen atom),114.5

N#CCC=NCB(O)O:

bond,radicals formed,bond dissociation enthalpy (kcal/mol)
C-N,[N]=CCC#N + [CH2]B(O)O,74.1
C-C,[CH2]C#N + [CH]=NCB(O)O,81.3
C-H,N#C[CH]C=NCB(O)O + [H] (hydrogen atom),84.1
C-H,N#CCC=N[CH]B(O)O + [H] (hydrogen atom),84.8
C-B,[CH2]N=CCC#N + O[B]O,93.2
C-H,N#CC[C]=NCB(O)O + [H] (hydrogen atom),98.2
C-C,[C]#N + [CH2]C=NCB(O)O,107.1
O-H,N#CCC=NCB([O])O + [H] (hydrogen atom),119.7
B-O,N#CCC=NC[B]O + [OH] (hydroxyl radical),154.7

C#Cc1cc(CO)on1:

bond,radicals formed,bond dissociation enthalpy (kcal/mol)
C-O,C#Cc1cc([CH2])on1 + [OH] (hydroxyl radical),79.2
C-H,C#Cc1cc([CH]O)on1 + [H] (hydrogen atom),83.4
O-H,C#Cc1cc(C[O])on1 + [H] (hydrogen atom),105.5
C-C,C#Cc1c[c]on1 + [CH2]O,106.2
C-H,C#Cc1[c]c(CO)on1 + [H] (hydrogen atom),122.3
C-H,[C]#Cc1cc(CO)on1 + [H] (hydrogen atom),134.1
C-C,[C]#C + OCc1c[c]no1,141.1

[N-]=[N+]=CC[SiH3]:

bond,radicals formed,bond dissociation enthalpy (kcal/mol)
C-Si,[CH2]C=[N+]=[N-] + [SiH3],67.3
C-H,[N-]=[N+]=C[CH][SiH3] + [H] (hydrogen atom),78.5
C-C,[CH]=[N+]=[N-] + [CH2][SiH3],82.9
Si-H,[N-]=[N+]=CC[SiH2] + [H] (hydrogen atom),91.6
C-H,[N-]=[N+]=[C]C[SiH3] + [H] (hydrogen atom),92.9

CP(C)C=CC=CN:

bond,radicals formed,bond dissociation enthalpy (kcal/mol)
C-P,[CH3] (methyl radical) + C[P]C=CC=CN,67.5
N-H,CP(C)C=CC=C[NH] + [H] (hydrogen atom),81.3
C-P,C[P]C + [CH]=CC=CN,86.2
C-H,[CH2]P(C)C=CC=CN + [H] (hydrogen atom),97.5
C-H,CP(C)C=[C]C=CN + [H] (hydrogen atom),97.8
C-H,CP(C)[C]=CC=CN + [H] (hydrogen atom),100.5
C-N,[CH]=CC=CP(C)C + [NH2] (amino radical),104.2
C-H,CP(C)C=C[C]=CN + [H] (hydrogen atom),105.1
C-H,CP(C)C=CC=[C]N + [H] (hydrogen atom),107.9
C-C,[CH]=CP(C)C + [CH]=CN,117.8

COCON=O:

bond,radicals formed,bond dissociation enthalpy (kcal/mol)
N-O,COC[O] + [N]=O,39.5
C-O,[CH2]OC + [O]N=O,61.5
C-O,[CH3] (methyl radical) + [O]CON=O,84.1
C-O,C[O] (methoxy radical) + [CH2]ON=O,88.5
C-H,[CH2]OCON=O + [H] (hydrogen atom),98.0